Calculated heats of reaction (gas phase, 298.15 K, from a machine-learned potential, ±0.6 kcal/mol)

reaction	type	reaction enthalpy (kcal/mol)	Gibbs energy of reaction (kcal/mol)	log10 K
CSC1CCCN1C + hydrogen peroxide, OO ⇌ CN1CCCC1S(C)=O + water, O	oxidation of the sulfur atom with hydrogen peroxide	-52.1	-50.2	36.8
CSC1CCCN1C + chlorine, ClCl ⇌ CSC1C(Cl)CCN1C + hydrogen chloride, Cl	chlorination of a saturated carbon	-30.0	-29.2	21.4
Cc1ccc(F)s1 + nitric acid, O[N+](=O)[O-] ⇌ Cc1sc(F)cc1[N+](=O)[O-] + water, O	nitration of the aromatic ring with nitric acid	-28.5	-26.9	19.7
Cc1ccc(F)s1 + nitric acid, O[N+](=O)[O-] ⇌ Cc1cc([N+](=O)[O-])c(F)s1 + water, O	nitration of the aromatic ring with nitric acid	-24.9	-23.7	17.4
C=CNC(C=C)SC + hydrogen, [H][H] ⇌ C=CNC(CC)SC	hydrogenation of the C=C bond	-30.3	-22.1	16.2
C=CNC(C=C)SC + hydrogen bromide, Br ⇌ C=CNC(SC)C(C)Br	addition of hydrogen bromide to the C=C bond	-19.2	-8.5	6.3
ON=Cc1cncnn1 + nitric acid, O[N+](=O)[O-] ⇌ O=[N+]([O-])c1ncc(C=NO)nn1 + water, O	nitration of the aromatic ring with nitric acid	-21.6	-20.4	14.9
ON=Cc1cncnn1 + hydrogen, [H][H] ⇌ ONCc1cncnn1	hydrogenation of the C=N bond	-13.6	-5.1	3.8
CC(=O)OBCN(C)C + methane, C ⇌ ethane, CC + CN(C)CBOC=O	exchange of groups with methane	10.4	9.3	-6.8
CC(=O)OBCN(C)C + chlorine, ClCl ⇌ CC(=O)OBCN(C)CCl + hydrogen chloride, Cl	chlorination of a saturated carbon	-34.4	-34.3	25.2
O=C1CCCC1Br + methanol, CO ⇌ COC1(O)CCCC1Br	addition of methanol to the carbonyl group	-10.2	2.6	-1.9
O=C1CCCC1Br + hydrogen cyanide, C#N ⇌ N#CC1(O)CCCC1Br	addition of hydrogen cyanide to the carbonyl group	-11.6	-0.6	0.4